Calculated positions (Å), relaxed molecules. Atoms in the order of the SMILES, hydrogens last

## CC(=O)[C@H]1C[C@H]1C1CC1

Bonds of each atom but hydrogen, with their lengths:
C1: C2 1.51, H10 1.09, H11 1.08, H12 1.10
C2: C1 1.51, O3 1.22, C4 1.49
O3: C2 1.22
C4: C2 1.49, C5 1.50, C6 1.53, H13 1.09
C5: C4 1.50, C6 1.49, H14 1.07, H15 1.08
C6: C4 1.53, C5 1.49, C7 1.49, H16 1.08
C7: C6 1.49, C8 1.50, C9 1.50, H17 1.08
C8: C7 1.50, C9 1.50, H18 1.08, H19 1.08
C9: C7 1.50, C8 1.50, H20 1.08, H21 1.08

Angles: C1–C2–O3 122°, C1–C2–C4 116°, O3–C2–C4 122°, C2–C4–C5 119°, C2–C4–C6 119°, C5–C4–C6 59°, C4–C5–C6 61°, C4–C6–C5 60°, C4–C6–C7 121°, C5–C6–C7 122°, C6–C7–C8 119°, C6–C7–C9 118°, C8–C7–C9 60°, C7–C8–C9 60°, C7–C9–C8 60°

atom x y z
C1 1.23 -0.44 -2.68
C2 1.30 0.11 -1.28
O3 1.51 1.29 -1.06
C4 1.06 -0.86 -0.18
C5 1.47 -0.49 1.22
C6 0.02 -0.53 0.89
C7 -0.80 0.71 0.82
C8 -2.23 0.60 0.38
C9 -1.90 0.88 1.82
H10 1.39 0.36 -3.40
H11 1.98 -1.21 -2.81
H12 0.25 -0.91 -2.84
H13 1.13 -1.91 -0.47
H14 1.89 -1.26 1.84
H15 1.91 0.49 1.31
H16 -0.53 -1.40 1.23
H17 -0.26 1.59 0.52
H18 -2.61 -0.38 0.13
H19 -2.64 1.41 -0.21
H20 -2.09 1.87 2.21
H21 -2.06 0.08 2.53

## O=C(O)Cc1cnco1

Bonds of each atom but hydrogen, with their lengths:
O1: C2 1.21
C2: O1 1.21, O3 1.35, C4 1.50
O3: C2 1.35, H10 0.97
C4: C2 1.50, C5 1.48, H11 1.09, H12 1.08
C5: C4 1.48, C6 1.35, O9 1.37
C6: C5 1.35, N7 1.39, H13 1.08
N7: C6 1.39, C8 1.29
C8: N7 1.29, O9 1.35, H14 1.07
O9: C5 1.37, C8 1.35

Angles: O1–C2–O3 123°, O1–C2–C4 127°, O3–C2–C4 110°, C2–C4–C5 115°, C4–C5–C6 137°, C4–C5–O9 115°, C6–C5–O9 108°, C5–C6–N7 109°, C6–N7–C8 104°, N7–C8–O9 115°, C5–O9–C8 104°

atom x y z
O1 0.71 -0.73 -2.06
C2 -0.22 0.02 -1.88
O3 -0.99 0.49 -2.88
C4 -0.70 0.56 -0.56
C5 0.03 0.04 0.62
C6 1.05 -0.81 0.86
N7 1.27 -0.89 2.23
C8 0.39 -0.09 2.73
O9 -0.41 0.52 1.83
H10 -0.63 0.11 -3.70
H11 -0.62 1.65 -0.61
H12 -1.76 0.35 -0.48
H13 1.64 -1.37 0.15
H14 0.22 0.15 3.76